Isomers, computed (isolated molecules, 298.15 K)

**C6H6F3N3 (±0.02 eV)**

isomer: ΔH relative to the lowest isomer listed (eV)
- NNc1cncc(C(F)(F)F)c1: 0.504
- N[C@@H](F)c1cnc(C(F)F)cn1: 0.000

**C12H25FN2OSSi (±0.012 eV)**

- CN([C@@H]1CCNCS1)[C@@H]1C[C@H]([Si](C)(C)C)O[C@@H]1F: 0.230
- CN([C@@H]1CCNCS1)[C@@H]1C[C@H]([Si](C)(C)C)O[C@H]1F: 0.062
- CN([C@@H]1CCNCS1)[C@@H]1C[C@@H]([Si](C)(C)C)O[C@@H]1F: 0.000
- CN([C@@H]1CCNCS1)[C@@H]1C[C@@H]([Si](C)(C)C)O[C@H]1F: 0.082

**C10H12O3 (±0.02 eV)**

- CCCOc1cccc(C(=O)O)c1: 0.000
- COCOc1cccc(C(C)=O)c1: 1.099

**C5H7BClF3O2S (±0.01 eV)**

- OB(O)[C@@]1(Cl)CC[C@H](C(F)(F)F)S1: 0.015
- OB(O)[C@@]1(Cl)CC[C@@H](C(F)(F)F)S1: 0.000

**C4H6N2O3 (±0.008 eV)**

- NC(=O)[C@@H]1C[C@H]1[N+](=O)[O-]: 0.000
- NC(=O)[C@@H]1C[C@@H]1[N+](=O)[O-]: 0.230

**C12H14F3N3O3 (±0.013 eV)**

- O/N=C\[C@@H]1CCN(Cc2ccc(OC(F)(F)F)nc2)CO1: 0.029
- O/N=C/[C@@H]1CCN(Cc2ccc(OC(F)(F)F)nc2)CO1: 0.000

**C6H11NOS (±0.018 eV)**

- CSC(=C=O)CN(C)C: 0.000
- C=C(N)CO/C=C\SC: 0.044
- C=C(/C=C/CN)[S@@](C)=O: 0.473
- C=CCC(=N)C[S@@](C)=O: 0.211
- C=C(CO/C=C\N)SC: 0.214
- C=C(S)CO/C=C/CN: 0.275
- C=CCCC(=N)[S@@](C)=O: 0.180
- CSC/C(=N\O)C1CC1: 0.968
- C=C(CN)CO/C=C\S: 0.264
- CN(C)C#CC[S@@](C)=O: 1.561
- C=C[C@@H](OC)S/C=C\N: 0.204
- CN(C)CC#C[S@@](C)=O: 1.845

**C9H14O2 (±0.009 eV)**

- CCC/C=C/C(=O)CC(C)=O: 0.000
- CCC/C=C\C(=O)CC(C)=O: 0.135